**Conformers (computed, gas phase, atoms numbered as in the SMILES, hydrogens last, ±0.4 kJ/mol)**

COCC[P@@](C)O[C@@](C)(CC(=O)O[C@H](C)C(=O)OC)n1cnnn1:

conformer: shape | ΔE (kJ/mol)
1: C1-O2-C3-C4 101°; O2-C3-C4-P5 -69°; C3-C4-P5-C6 -173°; C4-P5-O7-C8 162°; P5-O7-C8-C9 -179° | 0.0
2: C1-O2-C3-C4 -76°; O2-C3-C4-P5 -62°; C3-C4-P5-C6 88°; C4-P5-O7-C8 100°; P5-O7-C8-C9 51° | 0.6
3: C1-O2-C3-C4 174°; O2-C3-C4-P5 -67°; C3-C4-P5-C6 180°; C4-P5-O7-C8 163°; P5-O7-C8-C9 -179° | 6.8
4: C1-O2-C3-C4 172°; O2-C3-C4-P5 62°; C3-C4-P5-C6 -80°; C4-P5-O7-C8 107°; P5-O7-C8-C9 -35° | 7.6
5: C1-O2-C3-C4 -76°; O2-C3-C4-P5 -62°; C3-C4-P5-C6 84°; C4-P5-O7-C8 131°; P5-O7-C8-C9 9° | 11.5

COCC[P@@](C)O[C@](C)(CC(=O)O[C@@H](C)C(=O)OC)n1cnnn1:

1: C1-O2-C3-C4 178°; O2-C3-C4-P5 -179°; C3-C4-P5-C6 164°; C4-P5-O7-C8 153°; P5-O7-C8-C9 52° | 0.0
2: C1-O2-C3-C4 178°; O2-C3-C4-P5 78°; C3-C4-P5-C6 -55°; C4-P5-O7-C8 98°; P5-O7-C8-C9 179° | 20.1
3: C1-O2-C3-C4 180°; O2-C3-C4-P5 174°; C3-C4-P5-C6 73°; C4-P5-O7-C8 127°; P5-O7-C8-C9 65° | 21.7
4: C1-O2-C3-C4 -76°; O2-C3-C4-P5 -177°; C3-C4-P5-C6 -177°; C4-P5-O7-C8 161°; P5-O7-C8-C9 -55° | 27.2
5: C1-O2-C3-C4 -174°; O2-C3-C4-P5 169°; C3-C4-P5-C6 175°; C4-P5-O7-C8 115°; P5-O7-C8-C9 150° | 27.5

COCC[P@@](C)O[C@](C)(CC(=O)O[C@H](C)C(=O)OC)n1cnnn1:

1: C1-O2-C3-C4 178°; O2-C3-C4-P5 -59°; C3-C4-P5-C6 93°; C4-P5-O7-C8 125°; P5-O7-C8-C9 -57° | 0.0
2: C1-O2-C3-C4 -180°; O2-C3-C4-P5 177°; C3-C4-P5-C6 74°; C4-P5-O7-C8 143°; P5-O7-C8-C9 63° | 1.0
3: C1-O2-C3-C4 75°; O2-C3-C4-P5 176°; C3-C4-P5-C6 -70°; C4-P5-O7-C8 134°; P5-O7-C8-C9 65° | 4.2
4: C1-O2-C3-C4 -179°; O2-C3-C4-P5 49°; C3-C4-P5-C6 56°; C4-P5-O7-C8 148°; P5-O7-C8-C9 -66° | 4.2
5: C1-O2-C3-C4 77°; O2-C3-C4-P5 -180°; C3-C4-P5-C6 -54°; C4-P5-O7-C8 106°; P5-O7-C8-C9 -178° | 15.0

N#CC[C@@H]1C(=O)NC(=O)[C@@H]1C(F)F:

1: C2-C3-C4-C5 -164°; C8-C10-C11-F12 -65° | 0.0
2: C2-C3-C4-C5 -176°; C8-C10-C11-F12 61° | 5.3
3: C2-C3-C4-C5 63°; C8-C10-C11-F12 -170° | 7.3
4: C2-C3-C4-C5 -74°; C8-C10-C11-F12 -68° | 7.6
5: C2-C3-C4-C5 49°; C8-C10-C11-F12 176° | 7.8

NS(=O)(=O)[C@]12CCCC[C@@H]1CCCC2:

1: H15-N1-S2-O3 2°; N1-S2-C5-C6 -60°; S2 on C5 axial; C14 on C5 equatorial; C11 on C10 equatorial; S2 on C5 axial; C6 on C5 equatorial; C9 on C10 equatorial | 0.0
2: H15-N1-S2-O3 -4°; N1-S2-C5-C6 -177°; S2 on C5 axial; C14 on C5 equatorial; C11 on C10 equatorial; S2 on C5 axial; C6 on C5 equatorial; C9 on C10 equatorial | 9.5
3: H15-N1-S2-O3 -133°; N1-S2-C5-C6 -56° | 17.2
4: H15-N1-S2-O3 -128°; N1-S2-C5-C6 51° | 22.3
5: H15-N1-S2-O3 -125°; N1-S2-C5-C6 71° | 27.3

NS(=O)(=O)[C@]12CCCC[C@H]1CCCC2:

1: H15-N1-S2-O3 133°; N1-S2-C5-C6 -63°; S2 on C5 axial; C14 on C5 equatorial; C11 on C10 axial; S2 on C5 equatorial; C6 on C5 axial; C9 on C10 equatorial | 0.0
2: H15-N1-S2-O3 -127°; N1-S2-C5-C6 60°; S2 on C5 axial; C14 on C5 equatorial; C11 on C10 axial; S2 on C5 equatorial; C6 on C5 axial; C9 on C10 equatorial | 9.6
3: H15-N1-S2-O3 -129°; N1-S2-C5-C6 -57° | 15.9
4: H15-N1-S2-O3 127°; N1-S2-C5-C6 67° | 23.6
5: H15-N1-S2-O3 129°; N1-S2-C5-C6 63° | 26.8